Effects of one substituent, calculated (isolated molecules, 298.15 K, from a machine-learned potential, ±2 kJ/mol)

**Addition of bromine to the C=C bond with BrBr**

substituent: molecule, product, reaction enthalpy (kJ/mol)
- hydroxy: OC1CCC=C1C1CCC1, OC1CCC(Br)C1(Br)C1CCC1, -119.2
- methylthio: CSC1CCC=C1C1CCC1, CSC1CCC(Br)C1(Br)C1CCC1, -103.7
- trimethylsilyl: C[Si](C)(C)C1CCC=C1C1CCC1, C[Si](C)(C)C1CCC(Br)C1(Br)C1CCC1, -112.8
- carboxymethyl: O=C(O)CC1CCC=C1C1CCC1, O=C(O)CC1CCC(Br)C1(Br)C1CCC1, -121.9
- H: C1=C(C2CCC2)CCC1, BrC1CCCC1(Br)C1CCC1, -118.2
- 4-methylphenyl: Cc1ccc(C2CCC=C2C2CCC2)cc1, Cc1ccc(C2CCC(Br)C2(Br)C2CCC2)cc1, -115.9

**Bond dissociation enthalpy**

substituent: molecule, product, bond dissociation enthalpy (kJ/mol)
- cyano: N#CC[SiH2]c1ccc(F)cc1, N#C[CH][SiH2]c1ccc(F)cc1 + [H], 392.2
- propargyl: C#CCC[SiH2]c1ccc(F)cc1, C#CC[CH][SiH2]c1ccc(F)cc1 + [H], 412.1
- carbamoyl: NC(=O)C[SiH2]c1ccc(F)cc1, NC(=O)[CH][SiH2]c1ccc(F)cc1 + [H], 401.1
- H: C[SiH2]c1ccc(F)cc1, [CH2][SiH2]c1ccc(F)cc1 + [H], 425.0
- trimethylsilyl: C[Si](C)(C)C[SiH2]c1ccc(F)cc1, C[Si](C)(C)[CH][SiH2]c1ccc(F)cc1 + [H], 414.4
- 4-nitrophenyl: O=[N+]([O-])c1ccc(C[SiH2]c2ccc(F)cc2)cc1, O=[N+]([O-])c1ccc([CH][SiH2]c2ccc(F)cc2)cc1 + [H], 375.4
- mercapto: Fc1ccc([SiH2]CS)cc1, Fc1ccc([SiH2][CH]S)cc1 + [H], 372.1

**Deprotonation enthalpy**

substituent: molecule, product, deprotonation enthalpy (kJ/mol)
- acetyl: COC(=O)NCC(C)=O, COC(=O)N[CH-]C(C)=O, 1484.6
- methoxycarbonyl: COC(=O)CNC(=O)OC, COC(=O)[CH-]NC(=O)OC, 1515.3
- formyl: COC(=O)NCC=O, COC(=O)N[CH-]C=O, 1473.1
- cyano: COC(=O)NCC#N, COC(=O)N[CH-]C#N, 1521.2
- methylsulfonyl: COC(=O)NCS(C)(=O)=O, COC(=O)N[CH-]S(C)(=O)=O, 1512.1
- carbamoyl: COC(=O)NCC(N)=O, COC(=O)N[CH-]C(N)=O, 1528.3
- carboxy: COC(=O)NCC(=O)O, COC(=O)N[CH-]C(=O)O, 1501.4
- nitro: COC(=O)NC[N+](=O)[O-], COC(=O)N[CH-][N+](=O)[O-], 1452.1